# Torsional energies, computed (gas phase, the rest relaxed at each angle, atoms numbered as in the SMILES, hydrogens last, ±0.4 kJ/mol)

## CS[C@@H]1CC=CC(=O)C1

C1-S2-C3-C4 angle (degrees),energy (kJ/mol)
-150,2.0
-120,7.4
-90,3.9
-60,1.4
-30,9.2
0,17.5
30,10.7
60,2.5
90,5.5
120,14.9
150,9.0
180,0.7

## N[C@@H]1COC(=O)C1

H8-N1-C2-C3 angle (degrees),energy (kJ/mol)
-150,1.9
-120,5.8
-90,2.1
-60,0.6
-30,5.0
0,8.0
30,3.4
60,1.1
90,7.9
120,14.3
150,7.6
180,0.2

## c1cnc([C@@H]2CO2)nc1

N3-C4-C5-C6 angle (degrees),energy (kJ/mol)
-150,0.0
-120,5.0
-90,12.9
-60,15.6
-30,10.1
0,2.7
30,0.0
60,5.4
90,12.8
120,15.7
150,10.0
180,2.4